Calculated vibrations of CC[C@@H](N)CCN, C5H14N2 (isolated molecules, harmonic):

Harmonic vibrations (cm^-1): 70, 107, 160, 186, 235, 291, 302, 336, 410, 446, 471, 527, 777, 837, 841, 878, 907, 978, 980, 1015, 1047, 1077, 1089, 1127, 1178, 1199, 1272, 1288, 1309, 1316, 1338, 1384, 1399, 1413, 1431, 1442, 1472, 1486, 1506, 1519, 1522, 1655, 1662, 2921, 2987, 3020, 3029, 3033, 3057, 3069, 3076, 3107, 3117, 3485, 3496, 3580, 3584
Zero-point energy: 517.0 kJ/mol
Entropy at 298.15 K (vibrations below 60 cm^-1 counted as 60): 380.4 J/(mol K)
Rotational constants (GHz): 5.864, 1.302, 1.143